**Calculated conformers (gas phase, atoms numbered as in the SMILES, hydrogens last, ±0.4 kJ/mol)**

**CS[C@@H]1CC[C@@H](C(C)(C)C)C[C@H]1NC(C)=O**

conformer: shape | relative energy (kJ/mol)
1: C1-S2-C3-C4 73°; C5-C6-C7-C8 -54°; C11-C12-N13-C14 -76°; C12-N13-C14-C15 -174°; S2 on C3 equatorial; C7 on C6 equatorial; N13 on C12 equatorial | 0.0
2: C1-S2-C3-C4 -70°; C5-C6-C7-C8 64°; C11-C12-N13-C14 -75°; C12-N13-C14-C15 -174°; S2 on C3 equatorial; C7 on C6 equatorial; N13 on C12 equatorial | 3.8
3: C1-S2-C3-C4 -68°; C5-C6-C7-C8 58°; C11-C12-N13-C14 -77°; C12-N13-C14-C15 -171°; S2 on C3 equatorial; C7 on C6 equatorial; N13 on C12 equatorial | 3.9
4: C1-S2-C3-C4 58°; C5-C6-C7-C8 179°; C11-C12-N13-C14 70°; C12-N13-C14-C15 167°; S2 on C3 equatorial; C7 on C6 equatorial; N13 on C12 equatorial | 10.8
5: C1-S2-C3-C4 -156°; C5-C6-C7-C8 -58°; C11-C12-N13-C14 -82°; C12-N13-C14-C15 174°; S2 on C3 equatorial; C7 on C6 equatorial; N13 on C12 equatorial | 12.1

**CS[C@@H]1CC[C@H](C(C)(C)C)C[C@@H]1NC(C)=O**

1: C1-S2-C3-C4 -83°; C5-C6-C7-C8 57°; C11-C12-N13-C14 82°; C12-N13-C14-C15 -178°; S2 on C3 axial; C7 on C6 equatorial; N13 on C12 equatorial | 0.0
2: C1-S2-C3-C4 -87°; C5-C6-C7-C8 57°; C11-C12-N13-C14 157°; C12-N13-C14-C15 172°; S2 on C3 axial; C7 on C6 equatorial; N13 on C12 equatorial | 2.9
3: C1-S2-C3-C4 41°; C5-C6-C7-C8 172°; C11-C12-N13-C14 83°; C12-N13-C14-C15 -179°; S2 on C3 axial; C7 on C6 equatorial; N13 on C12 equatorial | 14.0
4: C1-S2-C3-C4 -133°; C5-C6-C7-C8 56°; C11-C12-N13-C14 86°; C12-N13-C14-C15 16°; S2 on C3 axial; C7 on C6 equatorial; N13 on C12 equatorial | 14.8

**CS[C@@H]1CC[C@H](C(C)(C)C)C[C@H]1NC(C)=O**

1: C1-S2-C3-C4 -80°; C5-C6-C7-C8 175°; C11-C12-N13-C14 -162°; C12-N13-C14-C15 179°; S2 on C3 axial; C7 on C6 equatorial; N13 on C12 axial | 0.0
2: C1-S2-C3-C4 -76°; C5-C6-C7-C8 56°; C11-C12-N13-C14 -80°; C12-N13-C14-C15 177°; S2 on C3 axial; C7 on C6 equatorial; N13 on C12 axial | 4.5
3: C1-S2-C3-C4 -71°; C5-C6-C7-C8 168°; C11-C12-N13-C14 -76°; C12-N13-C14-C15 -171° | 12.5
4: C1-S2-C3-C4 -72°; C5-C6-C7-C8 167°; C11-C12-N13-C14 -73°; C12-N13-C14-C15 -174° | 15.3
5: C1-S2-C3-C4 -62°; C5-C6-C7-C8 67°; C11-C12-N13-C14 -77°; C12-N13-C14-C15 -172° | 17.3

**CS[C@@H]1CC[C@@H](C(F)(F)F)[C@H](C(C)C)C1**

1: C1-S2-C3-C4 -168°; C5-C6-C7-F8 -44°; C6-C11-C12-C13 174°; S2 on C3 equatorial; C7 on C6 equatorial; C12 on C11 equatorial | 0.0
2: C1-S2-C3-C4 -68°; C5-C6-C7-F8 76°; C6-C11-C12-C13 172°; S2 on C3 equatorial; C7 on C6 equatorial; C12 on C11 equatorial | 0.1
3: C1-S2-C3-C4 66°; C5-C6-C7-F8 75°; C6-C11-C12-C13 173°; S2 on C3 equatorial; C7 on C6 equatorial; C12 on C11 equatorial | 2.6
4: C1-S2-C3-C4 -169°; C5-C6-C7-F8 -163°; C6-C11-C12-C13 -44°; S2 on C3 equatorial; C7 on C6 equatorial; C12 on C11 equatorial | 12.2
5: C1-S2-C3-C4 -70°; C5-C6-C7-F8 -43°; C6-C11-C12-C13 -44°; S2 on C3 equatorial; C7 on C6 equatorial; C12 on C11 equatorial | 12.4